**Computed conformers (gas phase, atoms numbered as in the SMILES, hydrogens last, ±0.4 kJ/mol)**

CC(=O)N[C@@H]1CCS[C@](CC(F)(F)F)(C(=O)Nc2nncs2)[C@H]1Cl:

conformer  shape                                                                                                                                                                                  ΔE (kJ/mol)
1          C1-C2-N4-C5 179°; C2-N4-C5-C6 -81°; S8-C9-C10-C11 -72°; C9-C10-C11-F12 53°; S8-C9-C15-O16 -163°; hydrogen bond N4-H···O16 2.11 Å                                                       0.00
2          C1-C2-N4-C5 176°; C2-N4-C5-C6 -81°; S8-C9-C10-C11 -168°; C9-C10-C11-F12 -54°; S8-C9-C15-O16 -150°; hydrogen bond N4-H···O16 2.07 Å                                                     0.93
3          C1-C2-N4-C5 -170°; C2-N4-C5-C6 -80°; S8-C9-C10-C11 -43°; C9-C10-C11-F12 82°; S8-C9-C15-O16 140°; N4 on C5 equatorial; C10 on C9 axial; C15 on C9 equatorial; Cl24 on C23 equatorial    1.78
4          C1-C2-N4-C5 -169°; C2-N4-C5-C6 -82°; S8-C9-C10-C11 -43°; C9-C10-C11-F12 -160°; S8-C9-C15-O16 141°; N4 on C5 equatorial; C10 on C9 axial; C15 on C9 equatorial; Cl24 on C23 equatorial  1.97
5          C1-C2-N4-C5 171°; C2-N4-C5-C6 68°; S8-C9-C10-C11 66°; C9-C10-C11-F12 -178°; S8-C9-C15-O16 133°; N4 on C5 equatorial; C10 on C9 axial; C15 on C9 equatorial; Cl24 on C23 equatorial     14.46

C#Cc1nc(C(=O)N[C@@H]2OCC[C@@H]3CCOC[C@H]32)sc1S:

conformer  shape                                                                         ΔE (kJ/mol)
1          N4-C5-C6-O7 180°; C5-C6-N8-C9 171°; C6-N8-C9-O10 -93°; S19-C20-S21-H37 180°   0.00
2          N4-C5-C6-O7 -179°; C5-C6-N8-C9 -175°; C6-N8-C9-O10 70°; S19-C20-S21-H37 179°  1.61
3          N4-C5-C6-O7 180°; C5-C6-N8-C9 171°; C6-N8-C9-O10 -93°; S19-C20-S21-H37 -15°   4.25
4          N4-C5-C6-O7 -178°; C5-C6-N8-C9 -174°; C6-N8-C9-O10 71°; S19-C20-S21-H37 8°    5.87
5          N4-C5-C6-O7 179°; C5-C6-N8-C9 176°; C6-N8-C9-O10 165°; S19-C20-S21-H37 180°   8.47